## Computed proton affinities (isolated molecules, 298.15 K, machine-learned potential, ±1.9 kJ/mol)

### CN=CC(C)(C)C

ion formed        atom  proton affinity (kJ/mol)
C[NH+]=CC(C)(C)C  N     952

### N#CCC(=O)OCCl

ion formed         atom  proton affinity (kJ/mol)
[NH+]#CCC(=O)OCCl  N     766
N#CCC(=[OH+])OCCl  O     758
N#CCC(=O)[OH+]CCl  O     682

### NCOC(=O)CO

ion formed       atom  proton affinity (kJ/mol)
[NH3+]COC(=O)CO  N     867

### CC(C)C1CS1

ion formed      atom  proton affinity (kJ/mol)
CC(C)C1C[SH+]1  S     836

### CSC1C=N1

ion formed    atom  proton affinity (kJ/mol)
C[SH+]C1C=N1  S     815

### O=C(C=CCCO)CS

ion formed         atom  proton affinity (kJ/mol)
OCCC=CC(=[OH+])CS  O     878

### O=[N+]([O-])c1ccsn1

ion formed               atom  proton affinity (kJ/mol)
O=[N+]([O-])c1ccs[nH+]1  N     815

### OCc1nc(F)cs1

ion formed        atom  proton affinity (kJ/mol)
OCc1[nH+]c(F)cs1  N     888

### COCCC(C)C(=O)O

ion formed          atom  proton affinity (kJ/mol)
C[OH+]CCC(C)C(=O)O  O     900

### NCc1ccc(F)s1

ion formed         atom  proton affinity (kJ/mol)
[NH3+]Cc1ccc(F)s1  N     902